Vibrations (calculated, gas phase, harmonic):

**CO[C@@H]1C[C@@H](C(=O)O)CO1, C6H10O4**

Frequencies (harmonic, cm-1): 20, 46, 102, 140, 207, 221, 294, 316, 374, 507, 569, 577, 597, 680, 768, 788, 835, 866, 950, 963, 987, 1026, 1080, 1103, 1115, 1152, 1165, 1187, 1208, 1244, 1249, 1260, 1313, 1329, 1356, 1394, 1402, 1419, 1477, 1486, 1499, 1522, 1525, 1818, 3016, 3045, 3059, 3093, 3094, 3102, 3147, 3151, 3158, 3773
Zero-point energy: 4.511 eV
Entropy at 298.15 K (vibrations below 60 cm^-1 counted as 60): 408.6 J/(mol K)
Rotational constants (GHz): 3.542, 0.762, 0.712

**CO[C@@H]1C[C@H](C(=O)O)CO1, C6H10O4**

Frequencies (harmonic, cm-1): 74, 107, 108, 142, 208, 231, 280, 306, 392, 449, 562, 623, 721, 749, 783, 814, 825, 873, 961, 970, 994, 1021, 1067, 1084, 1102, 1149, 1182, 1190, 1235, 1254, 1274, 1302, 1329, 1342, 1360, 1386, 1407, 1439, 1480, 1493, 1499, 1522, 1532, 1828, 3035, 3049, 3081, 3094, 3114, 3129, 3143, 3149, 3163, 3527
Zero-point energy: 4.533 eV
Entropy at 298.15 K (vibrations below 60 cm^-1 counted as 60): 400.0 J/(mol K)
Rotational constants (GHz): 2.329, 1.049, 0.892

**CO[C@@H]1C[C@@H](C(C)C)CO1, C8H16O2**

Frequencies (harmonic, cm-1): 58, 74, 103, 130, 170, 200, 233, 247, 290, 301, 348, 401, 430, 477, 550, 627, 785, 851, 881, 909, 931, 948, 958, 974, 1000, 1008, 1067, 1097, 1116, 1147, 1166, 1181, 1186, 1203, 1213, 1237, 1264, 1296, 1322, 1350, 1353, 1363, 1389, 1399, 1407, 1415, 1423, 1477, 1486, 1494, 1497, 1500, 1513, 1518, 1523, 1531, 3002, 3010, 3026, 3027, 3030, 3037, 3042, 3056, 3089, 3091, 3099, 3104, 3111, 3116, 3140, 3148
Zero-point energy: 6.394 eV
Entropy at 298.15 K (vibrations below 60 cm^-1 counted as 60): 432.6 J/(mol K)
Rotational constants (GHz): 2.765, 0.737, 0.667

**CO[C@@H]1C[C@H](C(C)C)CO1, C8H16O2**

Frequencies (harmonic, cm-1): 24, 82, 115, 164, 183, 220, 233, 254, 281, 312, 341, 403, 437, 489, 573, 611, 769, 829, 859, 910, 932, 963, 975, 979, 1007, 1022, 1060, 1096, 1116, 1151, 1163, 1177, 1186, 1202, 1223, 1251, 1265, 1305, 1309, 1332, 1358, 1368, 1385, 1398, 1407, 1414, 1422, 1476, 1491, 1494, 1497, 1500, 1512, 1518, 1520, 1523, 3006, 3008, 3012, 3026, 3028, 3033, 3044, 3074, 3091, 3097, 3102, 3111, 3115, 3128, 3131, 3148
Zero-point energy: 6.400 eV
Entropy at 298.15 K (vibrations below 60 cm^-1 counted as 60): 427.4 J/(mol K)
Rotational constants (GHz): 2.786, 0.728, 0.665

**CO[C@@H]1C[C@@H](Cc2ccccc2)CO1, C12H16O2**

Frequencies (harmonic, cm-1): 24, 39, 50, 93, 122, 149, 207, 223, 263, 300, 348, 390, 412, 454, 501, 574, 598, 629, 709, 717, 754, 761, 831, 851, 861, 870, 928, 933, 946, 966, 988, 1004, 1010, 1019, 1024, 1050, 1078, 1096, 1111, 1128, 1154, 1171, 1185, 1187, 1199, 1222, 1234, 1246, 1253, 1282, 1311, 1334, 1345, 1360, 1366, 1390, 1396, 1404, 1476, 1486, 1490, 1495, 1498, 1523, 1523, 1533, 1632, 1654, 3012, 3032, 3033, 3038, 3068, 3076, 3087, 3091, 3127, 3130, 3149, 3165, 3170, 3185, 3194, 3206
Zero-point energy: 7.075 eV
Entropy at 298.15 K (vibrations below 60 cm^-1 counted as 60): 472.2 J/(mol K)
Rotational constants (GHz): 2.150, 0.302, 0.284

**CO[C@@H]1C[C@@H](N)CO1, C5H11NO2**

Frequencies (harmonic, cm-1): 47, 119, 154, 217, 259, 279, 357, 404, 474, 575, 747, 773, 840, 852, 917, 930, 960, 997, 1019, 1060, 1106, 1139, 1152, 1172, 1186, 1229, 1248, 1281, 1299, 1321, 1355, 1390, 1403, 1424, 1477, 1488, 1497, 1513, 1522, 1662, 3014, 3024, 3045, 3085, 3091, 3094, 3121, 3147, 3149, 3484, 3572
Zero-point energy: 4.567 eV
Entropy at 298.15 K (vibrations below 60 cm^-1 counted as 60): 372.2 J/(mol K)
Rotational constants (GHz): 5.040, 1.343, 1.223